## Reaction thermochemistry (calculated, isolated molecules, 298.15 K, ±0.5 kcal/mol)

reaction: type; ΔH (kcal/mol); Gibbs energy of reaction (kcal/mol); log10 K
- C=CCC(C)CC + chlorine, ClCl ⇌ C=CCC(CC)CCl + hydrogen chloride, Cl: chlorination of a saturated carbon; -29.1; -28.3; 20.8
- C=CCC(C)CC + chlorine, ClCl ⇌ C=CC(Cl)C(C)CC + hydrogen chloride, Cl: chlorination of a saturated carbon; -30.1; -29.1; 21.3
- C=CCC(C)CC + methane, C ⇌ C=CCC(C)C + ethane, CC: exchange of groups with methane; 2.1; 1.4; -1.0
- C=CCC(C)CC + hydrogen chloride, Cl ⇌ CCC(C)CC(C)Cl: addition of hydrogen chloride to the C=C bond; -17.7; -6.7; 4.9
- CC#CC(C)CC + chlorine, ClCl ⇌ CCC(C)C#CCCl + hydrogen chloride, Cl: chlorination of a saturated carbon; -24.7; -23.8; 17.5
- CC#CC(C)CC + chlorine, ClCl ⇌ CC#CC(C)(Cl)CC + hydrogen chloride, Cl: chlorination of a saturated carbon; -30.3; -29.5; 21.6
- CC#CC(C)CC + methane, C ⇌ propyne, C#CC + CCC(C)C: exchange of groups with methane; 6.4; 6.3; -4.6
- CC#CC(C)CC + methane, C ⇌ C#CC(C)CC + ethane, CC: exchange of groups with methane; 6.6; 6.9; -5.0
- CCC(C)Br ⇌ CC=CC + hydrogen bromide, Br: loss of hydrogen bromide; 17.4; 6.9; -5.1
- CCC(C)Br + ammonia, N ⇌ CCC(C)N + hydrogen bromide, Br: exchange of bromine for amino; 5.8; 6.4; -4.7
- CCC(C)Br ⇌ 1-butene, C=CCC + hydrogen bromide, Br: loss of hydrogen bromide; 20.1; 9.3; -6.8
- CCC(C)Br + chlorine, ClCl ⇌ CC(Cl)C(C)Br + hydrogen chloride, Cl: chlorination of a saturated carbon; -30.2; -29.5; 21.6
- CCC(C)C#N + chlorine, ClCl ⇌ CCC(C#N)CCl + hydrogen chloride, Cl: chlorination of a saturated carbon; -26.6; -26.3; 19.3
- CCC(C)C#N + chlorine, ClCl ⇌ CCC(C)(Cl)C#N + hydrogen chloride, Cl: chlorination of a saturated carbon; -26.9; -26.1; 19.1
- CCC(C)C#N + methane, C ⇌ ethane, CC + CCCC#N: exchange of groups with methane; 3.9; 3.1; -2.2
- CCC(C)C#N + methane, C ⇌ propane, CCC + CCC#N: exchange of groups with methane; 4.4; 2.8; -2.0
- CCC(C)C(=O)O + chlorine, ClCl ⇌ CC(CCCl)C(=O)O + hydrogen chloride, Cl: chlorination of a saturated carbon; -29.2; -28.5; 20.9
- CCC(C)C(=O)O ⇌ butane, CCCC + carbon dioxide, O=C=O: loss of carbon dioxide; -5.5; -15.8; 11.6
- CCC(C)C(=O)O + methane, C ⇌ acetic acid, CC(=O)O + butane, CCCC: exchange of groups with methane; 3.6; 1.3; -1.0
- CCC(C)C(=O)O + methanol, CO ⇌ CCC(C)C(=O)OC + water, O: esterification with methanol; -5.0; -3.7; 2.7
- CCC(C)C(C)=O + methane, C ⇌ acetaldehyde, CC=O + CCC(C)C: exchange of groups with methane; 9.4; 7.5; -5.5
- CCC(C)C(C)=O + methylamine, CN ⇌ CCC(C)C(C)=NC + water, O: imine formation with methylamine; 0.1; 1.2; -0.9
- CCC(C)C(C)=O + hydroxylamine, NO ⇌ CCC(C)C(C)=NO + water, O: oxime formation; -11.1; -9.6; 7.0
- CCC(C)C(C)=O + chlorine, ClCl ⇌ CCC(C)C(=O)CCl + hydrogen chloride, Cl: chlorination of a saturated carbon; -24.9; -24.3; 17.8
- CCC(C)C(C)C + methane, C ⇌ ethane, CC + CCCC(C)C: exchange of groups with methane; 2.4; 1.0; -0.7
- CCC(C)C(C)C + chlorine, ClCl ⇌ CCC(C)(Cl)C(C)C + hydrogen chloride, Cl: chlorination of a saturated carbon; -34.0; -32.5; 23.8
- CCC(C)C(C)C + methane, C ⇌ isobutane, CC(C)C + butane, CCCC: exchange of groups with methane; 1.8; 0.4; -0.3
- CCC(C)C(C)C + chlorine, ClCl ⇌ CCC(CCl)C(C)C + hydrogen chloride, Cl: chlorination of a saturated carbon; -29.3; -28.6; 21.0
- CCC(C)C(N)=O + chlorine, ClCl ⇌ CC(Cl)C(C)C(N)=O + hydrogen chloride, Cl: chlorination of a saturated carbon; -31.2; -30.1; 22.1
- CCC(C)C(N)=O + water, O ⇌ CCC(C)C(=O)O + ammonia, N: hydrolysis of the C(=O)-N bond; 0.9; 1.6; -1.2
- CCC(C)C(N)=O + methane, C ⇌ ethane, CC + CC(C)C(N)=O: exchange of groups with methane; 3.1; 2.4; -1.8
- CCC(C)C(N)=O + methane, C ⇌ CCC(C)C + formamide, NC=O: exchange of groups with methane; 9.0; 7.3; -5.4
- CCC(C)C1CCC1 + chlorine, ClCl ⇌ CCC(C)C1CCC1Cl + hydrogen chloride, Cl: chlorination of a saturated carbon; -32.9; -32.4; 23.8
- CCC(C)C1CCC1 + hydrogen, [H][H] ⇌ CCC(C)C(C)CC: opening of the four-membered ring with hydrogen; -32.5; -25.1; 18.4
- CCC(C)C1CCC1 + hydrogen, [H][H] ⇌ CCCCC(C)CC: opening of the four-membered ring with hydrogen; -32.7; -26.0; 19.0
- CCC(C)C1CCC1 + chlorine, ClCl ⇌ CC(Cl)C(C)C1CCC1 + hydrogen chloride, Cl: chlorination of a saturated carbon; -32.1; -31.2; 22.9
- CCC(C)C1CO1 + chlorine, ClCl ⇌ CC(CCCl)C1CO1 + hydrogen chloride, Cl: chlorination of a saturated carbon; -29.2; -28.5; 20.9
- CCC(C)C1CO1 + water, O ⇌ CCC(C)C(O)CO: opening of the epoxide with water; -20.7; -10.1; 7.4
- CCC(C)C1CO1 + chlorine, ClCl ⇌ CCC(C)C1OC1Cl + hydrogen chloride, Cl: chlorination of a saturated carbon; -30.9; -30.3; 22.2
- CCC(C)C1CO1 + methane, C ⇌ propane, CCC + ethyloxirane, CCC1CO1: exchange of groups with methane; 4.2; 2.4; -1.8
- CCC(C)CC + chlorine, ClCl ⇌ CCC(C)CCCl + hydrogen chloride, Cl: chlorination of a saturated carbon; -29.2; -28.6; 21.0
- CCC(C)CC + methane, C ⇌ ethane, CC + CCC(C)C: exchange of groups with methane; 2.0; 1.3; -1.0
- CCC(C)CC + chlorine, ClCl ⇌ CCC(C)(Cl)CC + hydrogen chloride, Cl: chlorination of a saturated carbon; -34.0; -32.6; 23.9
- CCC(C)CC + methane, C ⇌ propane, CCC + butane, CCCC: exchange of groups with methane; 3.2; 2.0; -1.5
- CCC(C)CC#N + methane, C ⇌ propane, CCC + CCCC#N: exchange of groups with methane; 4.5; 2.6; -1.9
- CCC(C)CC#N + water, O ⇌ CCC(C)CC(N)=O: addition of water to the C≡N bond; -15.9; -5.4; 3.9
- CCC(C)CC#N + chlorine, ClCl ⇌ CC(Cl)C(C)CC#N + hydrogen chloride, Cl: chlorination of a saturated carbon; -31.2; -30.4; 22.3
- CCC(C)CC#N + methane, C ⇌ hydrogen cyanide, C#N + CCC(C)CC: exchange of groups with methane; 11.8; 11.1; -8.1